Proton affinities of C=CC(OC(=O)Cc1ccc(C#N)cc1)S(C)=O (computed, isolated molecules, 298.15 K, ±0.03 eV)

ion formed	atom	proton affinity (eV)
C=CC(OC(=O)Cc1ccc(C#N)cc1)S(C)=[OH+]	O	9.359
C=CC(OC(=O)Cc1ccc(C#[NH+])cc1)S(C)=O	N	8.610